A distorted molecule: computed positions (Å) and forces (eV/Å, ±0.009); atoms in the order of the SMILES, hydrogens last

CS(=O)(=O)[C@@H]1C=CCCC1

Energy above the relaxed shape: 0.468 eV

C1: at (-1.622, 0.685, -1.926); force (-2.622, -0.544, 2.702)
S2: at (-0.983, -0.954, -1.715); force (-0.489, -0.238, -2.527)
O3: at (-0.080, -1.116, -2.862); force (-0.897, -0.325, 1.593)
O4: at (-2.101, -1.867, -1.508); force (1.081, 0.840, -0.206)
C5: at (-0.054, -0.938, -0.237); force (2.217, 1.874, -0.457)
C6: at (-0.853, -0.535, 0.935); force (-0.302, -0.438, 0.675)
C7: at (-0.379, 0.235, 1.920); force (-0.989, 0.076, 0.507)
C8: at (0.982, 0.831, 1.942); force (0.805, -1.232, 0.351)
C9: at (1.914, 0.117, 0.944); force (0.530, 1.203, 0.319)
C10: at (1.263, -0.015, -0.397); force (-2.436, 0.173, -0.412)
H11: at (-2.244, 0.921, -0.974); force (1.085, -0.311, -1.416)
H12: at (-0.867, 1.410, -2.027); force (0.894, 0.695, -0.458)
H13: at (-2.363, 0.642, -2.720); force (0.383, -0.025, -0.306)
H14: at (0.281, -1.953, -0.222); force (0.132, -0.917, 0.329)
H15: at (-1.825, -1.002, 1.010); force (-0.134, 0.127, 0.101)
H16: at (-1.038, 0.439, 2.789); force (0.453, -0.116, -0.703)
H17: at (1.385, 0.735, 2.969); force (-0.111, 0.199, -0.498)
H18: at (0.937, 1.868, 1.697); force (-0.053, 0.926, -0.065)
H19: at (2.850, 0.697, 0.825); force (-0.400, -0.273, 0.170)
H20: at (2.191, -0.846, 1.330); force (0.114, -0.594, 0.206)
H21: at (0.905, 1.004, -0.747); force (0.548, -1.075, 0.289)
H22: at (1.891, -0.454, -1.155); force (0.190, -0.024, -0.195)